Bonds broken and formed, computed (gas phase, 298.15 K, bond dissociation enthalpies in kcal/mol, from a machine-learned potential, ±0.5 kcal/mol)

O=C(O)c1ncc(O)cn1 + hydrogen chloride, Cl → O=C(O)c1ncc(Cl)cn1 + water, O
Broken: C-O in O=C(O)c1ncc(O)cn1 112.7, Cl-H in hydrogen chloride, Cl 103.0
Formed: C-Cl in O=C(O)c1ncc(Cl)cn1 96.7, O-H in water, O 118.6
ΔH = 215.7 - 215.3 = 0.4 kcal/mol